Heats of reaction, computed (gas phase, 298.15 K, ±3 kJ/mol)

{"reaction": "FC(F)(F)C=CCC(F)(F)F + hydrogen, [H][H] -> FC(F)(F)CCCC(F)(F)F", "type": "hydrogenation of the C=C bond", "heat_of_reaction_kj_per_mol": -138, "delta_g_kj_per_mol": -99, "log10_k": 17.3}
{"reaction": "FC(F)(F)C=CCC(F)(F)F + 1,3-butadiene, C=CC=C -> FC(F)(F)CC1CC=CCC1C(F)(F)F", "type": "Diels-Alder reaction with 1,3-butadiene", "heat_of_reaction_kj_per_mol": -171, "delta_g_kj_per_mol": -105, "log10_k": 18.5}
{"reaction": "FC(F)(F)C=CCC(F)(F)F + water, O -> OC(CCC(F)(F)F)C(F)(F)F", "type": "addition of water to the C=C bond", "heat_of_reaction_kj_per_mol": -52, "delta_g_kj_per_mol": -3, "log10_k": 0.5}
{"reaction": "FC(F)(F)C=CCC(F)(F)F + chlorine, ClCl -> FC(F)(F)C=CC(Cl)C(F)(F)F + hydrogen chloride, Cl", "type": "chlorination of a saturated carbon", "heat_of_reaction_kj_per_mol": -97, "delta_g_kj_per_mol": -94, "log10_k": 16.5}
{"reaction": "FC(F)(F)CC=CC1CC1 + hydrogen bromide, Br -> FC(F)(F)CC(Br)CC1CC1", "type": "addition of hydrogen bromide to the C=C bond", "heat_of_reaction_kj_per_mol": -64, "delta_g_kj_per_mol": -17, "log10_k": 3.0}
{"reaction": "FC(F)(F)CC=CC1CC1 + water, O -> OC(CC1CC1)CC(F)(F)F", "type": "addition of water to the C=C bond", "heat_of_reaction_kj_per_mol": -43, "delta_g_kj_per_mol": 6, "log10_k": -1.1}
{"reaction": "FC(F)(F)CC=CC1CC1 + bromine, BrBr -> FC(F)(F)CC(Br)C(Br)C1CC1", "type": "addition of bromine to the C=C bond", "heat_of_reaction_kj_per_mol": -114, "delta_g_kj_per_mol": -62, "log10_k": 10.9}
{"reaction": "FC(F)(F)CC=CC1CC1 + chlorine, ClCl -> FC(F)(F)CC=CC1CC1Cl + hydrogen chloride, Cl", "type": "chlorination of a saturated carbon", "heat_of_reaction_kj_per_mol": -118, "delta_g_kj_per_mol": -115, "log10_k": 20.2}
{"reaction": "FC(F)(F)CC=CCl + methane, C -> CC(F)(F)F + CC=CCl", "type": "exchange of groups with methane", "heat_of_reaction_kj_per_mol": 0, "delta_g_kj_per_mol": -7, "log10_k": 1.3}
{"reaction": "FC(F)(F)CC=CCl + hydrogen chloride, Cl -> FC(F)(F)CCC(Cl)Cl", "type": "addition of hydrogen chloride to the C=C bond", "heat_of_reaction_kj_per_mol": -56, "delta_g_kj_per_mol": -10, "log10_k": 1.7}
{"reaction": "FC(F)(F)CC=CCl + 1,3-butadiene, C=CC=C -> FC(F)(F)CC1CC=CCC1Cl", "type": "Diels-Alder reaction with 1,3-butadiene", "heat_of_reaction_kj_per_mol": -176, "delta_g_kj_per_mol": -112, "log10_k": 19.7}
{"reaction": "FC(F)(F)CC=CCl + water, O -> OC(Cl)CCC(F)(F)F", "type": "addition of water to the C=C bond", "heat_of_reaction_kj_per_mol": -62, "delta_g_kj_per_mol": -14, "log10_k": 2.5}
{"reaction": "FC(F)(F)OC=CCC1CCC1 + hydrogen chloride, Cl -> FC(F)(F)OC(Cl)CCC1CCC1", "type": "addition of hydrogen chloride to the C=C bond", "heat_of_reaction_kj_per_mol": -61, "delta_g_kj_per_mol": -15, "log10_k": 2.6}
{"reaction": "FC(F)(F)OC=CCC1CCC1 + methane, C -> methylcyclobutane, CC1CCC1 + CC=COC(F)(F)F", "type": "exchange of groups with methane", "heat_of_reaction_kj_per_mol": 12, "delta_g_kj_per_mol": 1, "log10_k": -0.1}
{"reaction": "FC(F)(F)OC=CCC1CCC1 + hydrogen chloride, Cl -> FC(F)(F)OCC(Cl)CC1CCC1", "type": "addition of hydrogen chloride to the C=C bond", "heat_of_reaction_kj_per_mol": -64, "delta_g_kj_per_mol": -18, "log10_k": 3.1}
{"reaction": "FC(F)(F)OC=CCC1CCC1 + hydrogen, [H][H] -> CCCCCC=COC(F)(F)F", "type": "opening of the four-membered ring with hydrogen", "heat_of_reaction_kj_per_mol": -139, "delta_g_kj_per_mol": -106, "log10_k": 18.6}
{"reaction": "FC(F)(F)OCC=CCl + bromine, BrBr -> FC(F)(F)OCC(Br)C(Cl)Br", "type": "addition of bromine to the C=C bond", "heat_of_reaction_kj_per_mol": -100, "delta_g_kj_per_mol": -50, "log10_k": 8.7}
{"reaction": "FC(F)(F)OCC=CCl + water, O -> OC(CCl)COC(F)(F)F", "type": "addition of water to the C=C bond", "heat_of_reaction_kj_per_mol": -56, "delta_g_kj_per_mol": -6, "log10_k": 1.1}
{"reaction": "FC(F)(F)OCC=CCl + methane, C -> CC=CCl + COC(F)(F)F", "type": "exchange of groups with methane", "heat_of_reaction_kj_per_mol": 9, "delta_g_kj_per_mol": -2, "log10_k": 0.4}
{"reaction": "FC(F)(F)OCC=CCl + hydrogen chloride, Cl -> FC(F)(F)OCC(Cl)CCl", "type": "addition of hydrogen chloride to the C=C bond", "heat_of_reaction_kj_per_mol": -66, "delta_g_kj_per_mol": -19, "log10_k": 3.3}
{"reaction": "FC(F)C=CCS + water, O -> OC(CCS)C(F)F", "type": "addition of water to the C=C bond", "heat_of_reaction_kj_per_mol": -49, "delta_g_kj_per_mol": 0, "log10_k": 0.1}
{"reaction": "FC(F)C=CCS + hydrogen bromide, Br -> FC(F)CC(Br)CS", "type": "addition of hydrogen bromide to the C=C bond", "heat_of_reaction_kj_per_mol": -78, "delta_g_kj_per_mol": -30, "log10_k": 5.3}
{"reaction": "FC(F)C=CCS + chlorine, ClCl -> FC(F)(Cl)C=CCS + hydrogen chloride, Cl", "type": "chlorination of a saturated carbon", "heat_of_reaction_kj_per_mol": -122, "delta_g_kj_per_mol": -118, "log10_k": 20.7}
{"reaction": "FC(F)C=CCS + methane, C -> C=CC(F)F + CCS", "type": "exchange of groups with methane", "heat_of_reaction_kj_per_mol": 22, "delta_g_kj_per_mol": 14, "log10_k": -2.4}